**Conformers (computed, gas phase, atoms numbered as in the SMILES, hydrogens last, from a machine-learned potential, ±0.1 kcal/mol)**

COC(=O)c1c[nH]c2cc(C(C)(C)C)ccc12:

{"conformer": "1", "shape": "C1-O2-C3-O4 0°; O2-C3-C5-C6 0°; C9-C10-C11-C12 0°", "delta_e_kcal_per_mol": 0.00}
{"conformer": "2", "shape": "C1-O2-C3-O4 0°; O2-C3-C5-C6 -180°; C9-C10-C11-C12 0°", "delta_e_kcal_per_mol": 0.21}
{"conformer": "3", "shape": "C1-O2-C3-O4 0°; O2-C3-C5-C6 1°; C9-C10-C11-C12 62°", "delta_e_kcal_per_mol": 0.64}

COC(=O)c1c[nH]c2cc(C(C)=O)ccc12:

{"conformer": "1", "shape": "C1-O2-C3-O4 0°; O2-C3-C5-C6 0°; C9-C10-C11-C12 -180°", "delta_e_kcal_per_mol": 0.00}
{"conformer": "2", "shape": "C1-O2-C3-O4 0°; O2-C3-C5-C6 180°; C9-C10-C11-C12 -180°", "delta_e_kcal_per_mol": 0.32}
{"conformer": "3", "shape": "C1-O2-C3-O4 0°; O2-C3-C5-C6 -180°; C9-C10-C11-C12 0°", "delta_e_kcal_per_mol": 1.03}

COC(=O)c1c[nH]c2cc(C(C)C)ccc12:

{"conformer": "1", "shape": "C1-O2-C3-O4 -1°; O2-C3-C5-C6 -1°; C9-C10-C11-C12 -120°", "delta_e_kcal_per_mol": 0.00}
{"conformer": "2", "shape": "C1-O2-C3-O4 0°; O2-C3-C5-C6 -180°; C9-C10-C11-C12 -118°", "delta_e_kcal_per_mol": 0.21}
{"conformer": "3", "shape": "C1-O2-C3-O4 0°; O2-C3-C5-C6 0°; C9-C10-C11-C12 62°", "delta_e_kcal_per_mol": 0.24}
{"conformer": "4", "shape": "C1-O2-C3-O4 0°; O2-C3-C5-C6 -180°; C9-C10-C11-C12 62°", "delta_e_kcal_per_mol": 0.46}

COC(=O)c1c[nH]c2cc(C)ccc12:

{"conformer": "1", "shape": "C1-O2-C3-O4 0°; O2-C3-C5-C6 -1°", "delta_e_kcal_per_mol": 0.00}
{"conformer": "2", "shape": "C1-O2-C3-O4 0°; O2-C3-C5-C6 179°", "delta_e_kcal_per_mol": 0.23}
{"conformer": "3", "shape": "C1-O2-C3-O4 0°; O2-C3-C5-C6 -180°", "delta_e_kcal_per_mol": 0.36}

COC(=O)c1c[nH]c2cc(F)ccc12:

{"conformer": "1", "shape": "C1-O2-C3-O4 0°; O2-C3-C5-C6 0°", "delta_e_kcal_per_mol": 0.00}
{"conformer": "2", "shape": "C1-O2-C3-O4 0°; O2-C3-C5-C6 -179°", "delta_e_kcal_per_mol": 0.33}

COC(=O)c1c[nH]c2cc(N)ccc12:

{"conformer": "1", "shape": "C1-O2-C3-O4 0°; O2-C3-C5-C6 1°; C9-C10-N11-H21 28°", "delta_e_kcal_per_mol": 0.00}
{"conformer": "2", "shape": "C1-O2-C3-O4 0°; O2-C3-C5-C6 -179°; C9-C10-N11-H21 27°", "delta_e_kcal_per_mol": 0.28}
{"conformer": "3", "shape": "C1-O2-C3-O4 0°; O2-C3-C5-C6 -180°; C9-C10-N11-H21 155°", "delta_e_kcal_per_mol": 1.40}